Reaction enthalpies from bond strengths, calculated (isolated molecules, 298.15 K, bond dissociation enthalpies in kcal/mol, from a machine-learned potential, ±0.5 kcal/mol):

NC(=O)CCCCO + chlorine, ClCl -> hydrogen chloride, Cl + NC(=O)CCC(Cl)CO: ΔH -30.8 kcal/mol
  broken: H-C in NC(=O)CCCCO 99.5, Cl-Cl in chlorine, ClCl 57.8
  formed: H-Cl in hydrogen chloride, Cl 103.0, C-Cl in NC(=O)CCC(Cl)CO 85.1

NC(=O)CCCCl + water, O -> OCCCCl + formamide, NC=O: ΔH 18.5 kcal/mol
  broken: C-C in NC(=O)CCCCl 88.8, O-H in water, O 118.6
  formed: C-O in OCCCCl 95.1, C-H in formamide, NC=O 93.8

NC(=O)CCCl + hydrogen, [H][H] -> hydrogen chloride, Cl + CCC(N)=O: ΔH -15.8 kcal/mol
  broken: Cl-C in NC(=O)CCCl 84.7, H-H in hydrogen, [H][H] 104.1
  formed: Cl-H in hydrogen chloride, Cl 103.0, C-H in CCC(N)=O 101.6

NC(=O)CCO + hydrogen peroxide, OO -> ethylene glycol, OCCO + NC(=O)O: ΔH -64.4 kcal/mol
  broken: C-C in NC(=O)CCO 90.4, O-O in hydrogen peroxide, OO 50.1
  formed: C-O in ethylene glycol, OCCO 95.7, C-O in NC(=O)O 109.2

NC(=O)CCP(=O)(O)O + water, O -> NC(=O)CO + methylphosphonic acid, CP(=O)(O)O: ΔH 14.2 kcal/mol
  broken: C-C in NC(=O)CCP(=O)(O)O 91.7, O-H in water, O 118.6
  formed: C-O in NC(=O)CO 92.2, C-H in methylphosphonic acid, CP(=O)(O)O 103.9

NCCCC(F)(F)F + chlorine, ClCl -> FC(F)(F)CCCCl + NCl: ΔH -2.0 kcal/mol
  broken: C-N in NCCCC(F)(F)F 86.3, Cl-Cl in chlorine, ClCl 57.8
  formed: C-Cl in FC(F)(F)CCCCl 84.8, N-Cl in NCl 61.3

NCCCC1CCC1 + hydrogen peroxide, OO -> (2-hydroxyethyl)cyclobutane, OCCC1CCC1 + NCO: ΔH -54.5 kcal/mol
  broken: C-C in NCCCC1CCC1 81.9, O-O in hydrogen peroxide, OO 50.1
  formed: C-O in (2-hydroxyethyl)cyclobutane, OCCC1CCC1 94.1, C-O in NCO 92.4

NCCCC1CO1 + ammonia, N -> aminooxirane, NC1CO1 + CCCN: ΔH 5.4 kcal/mol
  broken: C-C in NCCCC1CO1 97.1, N-H in ammonia, N 107.2
  formed: C-N in aminooxirane, NC1CO1 97.5, C-H in CCCN 101.4